**Bonds broken and formed (calculated, isolated molecules, 298.15 K, bond dissociation enthalpies in kJ/mol, from a machine-learned potential, ±3 kJ/mol)**

NCC1CCC(c2ccccc2)C1 + CCl (chloromethane) -> CCC1CCC(c2ccccc2)C1 + NCl: ΔH 79 kJ/mol
  broken: C-N in NCC1CCC(c2ccccc2)C1 358, C-Cl in CCl (chloromethane) 350
  formed: C-C in CCC1CCC(c2ccccc2)C1 373, N-Cl in NCl 256